# Computed isomers of C6H11F3N2O (gas phase, 298.15 K, from a machine-learned potential, ±0.5 kcal/mol)

| isomer | relative enthalpy (kcal/mol) |
| --- | --- |
| CN(C)CC(=O)NCC(F)(F)F | 0.0 |
| CN(C)[C@@H]1C[C@]1(N)OC(F)(F)F | 32.3 |